# Computed reaction thermochemistry (isolated molecules, 298.15 K, machine-learned potential, ±0.03 eV)

| reaction | heat of reaction (eV) |
| --- | --- |
| CC(=O)N=Cc1ccc(C(F)(F)F)cc1 + nitric acid, O[N+](=O)[O-] ⇌ CC(=O)N=Cc1ccc(C(F)(F)F)c([N+](=O)[O-])c1 + water, O | -0.906 |
| CC(=O)N=Cc1ccc(C(F)(F)F)cc1 + methane, C ⇌ CC(=O)N=Cc1ccc(C)cc1 + fluoroform, FC(F)F | 0.174 |
| CC(=O)N=Cc1ccc(C(F)(F)F)cc1 + chlorine, ClCl ⇌ CC(=O)N=Cc1ccc(C(F)(F)F)cc1Cl + hydrogen chloride, Cl | -1.170 |
| CC(=O)N=Cc1ccc(C(F)(F)F)cc1 + hydrogen, [H][H] ⇌ CC(=O)NCc1ccc(C(F)(F)F)cc1 | -1.313 |
| CC(=O)N=Cc1ccccc1 + nitric acid, O[N+](=O)[O-] ⇌ CC(=O)N=Cc1cccc([N+](=O)[O-])c1 + water, O | -1.271 |
| CC(=O)N=Cc1ccccc1 + methane, C ⇌ ethane, CC + O=CN=Cc1ccccc1 | 0.483 |
| CC(=O)N=Cc1ccccc1 + chlorine, ClCl ⇌ CC(=O)N=Cc1cccc(Cl)c1 + hydrogen chloride, Cl | -1.253 |
| CC(=O)N=Cc1ccccc1 + nitric acid, O[N+](=O)[O-] ⇌ CC(=O)N=Cc1ccc([N+](=O)[O-])cc1 + water, O | -1.267 |
| CC(=O)N=Cc1ccco1 + methane, C ⇌ ethane, CC + O=CN=Cc1ccco1 | 0.475 |
| CC(=O)N=Cc1ccco1 + nitric acid, O[N+](=O)[O-] ⇌ CC(=O)N=Cc1cc([N+](=O)[O-])co1 + water, O | -1.078 |
| CC(=O)N=Cc1ccco1 + chlorine, ClCl ⇌ CC(=O)N=Cc1occc1Cl + hydrogen chloride, Cl | -1.077 |
| CC(=O)N=Cc1ccco1 + nitric acid, O[N+](=O)[O-] ⇌ CC(=O)N=Cc1occc1[N+](=O)[O-] + water, O | -1.039 |
| CC(=O)NCC(=O)N=C[Si](C)(C)C + hydrogen, [H][H] ⇌ CC(=O)NCC(=O)NC[Si](C)(C)C | -1.593 |
| CC(=O)NCC(=O)N=C[Si](C)(C)C + water, O ⇌ acetic acid, CC(=O)O + C[Si](C)(C)C=NC(=O)CN | 0.266 |
| CC(=O)NCC(=O)N=C[Si](C)(C)C + methane, C ⇌ CCNC(C)=O + C[Si](C)(C)C=NC=O | 0.474 |
| CC(=O)NCC(=O)N=C[Si](C)(C)C + chlorine, ClCl ⇌ CC(=O)NCC(=O)N=C[Si](C)(C)CCl + hydrogen chloride, Cl | -1.077 |